Proton affinities of OCF, computed (isolated molecules, 298.15 K, machine-learned potential, ±0.4 kcal/mol)

ion formed,atom,proton affinity (kcal/mol)
[OH2+]CF,O,167.6